## Calculated enthalpies of isomers (isolated molecules, 298.15 K)

### C6H12Si (±0.3 kcal/mol)

isomer	ΔH relative to the lowest isomer listed (kcal/mol)
C=C=C[Si](C)(C)C	0.0
C=C(C)/C=C/C[SiH3]	15.8
C=C(C)/C=C(\C)[SiH3]	19.1
C=CC/C=C/C[SiH3]	23.2
CC(C)CC#C[SiH3]	23.3
C/C(=C\[SiH3])C1CC1	27.3
C/C([SiH3])=C\C1CC1	29.7
CCCC=C=C[SiH3]	30.3

### C15H20F3N3OS (±0.3 kcal/mol)

isomer	ΔH relative to the lowest isomer listed (kcal/mol)
CS[C@@H]1NCCC[C@H]1/N=N/c1ccccc1[C@@H](C)OC(F)(F)F	0.0
CS[C@@H]1NCCC[C@@H]1/N=N/c1ccccc1[C@@H](C)OC(F)(F)F	0.9

### C17H22N2OS (±0.3 kcal/mol)

isomer	ΔH relative to the lowest isomer listed (kcal/mol)
C#C[C@@H]1SCCc2cncc(CO[C@@H]3CCCCCN3)c21	0.0
C#C[C@@H]1SCCc2cncc(CO[C@H]3CCCCCN3)c21	2.7

### C18H19N3O2 (±0.3 kcal/mol)

isomer	ΔH relative to the lowest isomer listed (kcal/mol)
O=C(C[C@@H]1NCC[C@@H]1C(=O)Nc1ccccn1)c1ccccc1	0.0
O=C(C[C@@H]1NCC[C@H]1C(=O)Nc1ccccn1)c1ccccc1	1.0

### C12H12S (±0.6 kcal/mol)

isomer	ΔH relative to the lowest isomer listed (kcal/mol)
CCc1ccc2cccc(S)c2c1	0.0
CC#Cc1cccc(/C=C/SC)c1	55.0
C#CC/C(=C\c1cccs1)C1CC1	84.8

### C5H4F6O3 (±0.2 kcal/mol)

isomer	ΔH relative to the lowest isomer listed (kcal/mol)
O/C(=C\OC(F)(F)F)COC(F)(F)F	0.0
O/C(=C/OC(F)(F)F)COC(F)(F)F	2.5